**Calculated deprotonation enthalpies (gas phase, 298.15 K, ±0.02 eV)**

**CP(C)C(Oc1occ(Cl)c1S(=O)(=O)NC(C)(C)C)C(N)=O**

| ion formed | atom | deprotonation enthalpy (eV) |
| --- | --- | --- |
| CP(C)C(Oc1occ(Cl)c1S(=O)(=O)[N-]C(C)(C)C)C(N)=O | N | 14.407 |
| CP(C)C(Oc1occ(Cl)c1S(=O)(=O)NC(C)(C)C)C([NH-])=O | N | 14.579 |
| CP(C)[C-](Oc1occ(Cl)c1S(=O)(=O)NC(C)(C)C)C(N)=O | C | 14.753 |

**NC(=O)c1cnc(Br)cn1**

| ion formed | atom | deprotonation enthalpy (eV) |
| --- | --- | --- |
| [NH-]C(=O)c1cnc(Br)cn1 | N | 15.235 |

**CSCOC(=O)n1cnnc1NN**

| ion formed | atom | deprotonation enthalpy (eV) |
| --- | --- | --- |
| CSCOC(=O)n1cnnc1[N-]N | N | 14.970 |
| CSCOC(=O)n1cnnc1N[NH-] | N | 16.144 |

**CC(C)CC(=O)c1cccc(-c2ccccc2)c1**

| ion formed | atom | deprotonation enthalpy (eV) |
| --- | --- | --- |
| CC(C)[CH-]C(=O)c1cccc(-c2ccccc2)c1 | C | 15.491 |

**COC1CN(C(C)=O)CCO1**

| ion formed | atom | deprotonation enthalpy (eV) |
| --- | --- | --- |
| [CH2-]C(=O)N1CCOC(OC)C1 | C | 16.161 |

**CC(=O)c1cscc1C(C)(C)C**

| ion formed | atom | deprotonation enthalpy (eV) |
| --- | --- | --- |
| [CH2-]C(=O)c1cscc1C(C)(C)C | C | 15.533 |